Geometry (calculated, isolated molecules, Å, at the energy minimum):

O=S(=O)(Nc1ccccc1)c1ccc2ccccc2c1, C16H13NO2S:

Rotational constants (GHz): 0.451, 0.269, 0.202

33
O=S(=O)(Nc1ccccc1)c1ccc2ccccc2c1
C 0.26 1.33 1.26
C 0.28 1.34 -1.15
H -2.93 -0.94 -2.26
C 0.25 1.32 3.68
C -2.23 -1.56 -1.71
H -0.28 1.23 4.62
H 2.19 1.66 -2.11
C -0.42 1.23 0.02
H -3.73 -2.54 -0.54
S -0.56 1.09 -2.68
H 0.52 -0.73 -3.31
H 2.17 1.62 4.62
H 0.30 -3.80 0.17
C 1.66 1.55 1.26
H 3.40 1.82 2.50
C 1.67 1.56 -1.16
C -2.67 -2.46 -0.75
C -0.87 -1.46 -1.98
C 0.04 -2.26 -1.30
C -0.41 -3.17 -0.36
O -1.94 1.35 -2.47
C 2.33 1.65 2.50
H -2.12 -3.98 0.67
C -0.43 1.22 2.49
H 1.10 -2.16 -1.50
H -1.50 1.05 2.48
N -0.41 -0.54 -2.96
H -1.49 1.07 0.00
H 3.41 1.85 0.04
C -1.77 -3.27 -0.07
C 1.65 1.54 3.68
C 2.34 1.67 0.03
O 0.19 1.71 -3.72

O=S(=O)(Nc1ccccc1)c1cccc(/C=N/O)c1, C13H12N2O3S:

Rotational constants (GHz): 0.428, 0.294, 0.208

31
O=S(=O)(Nc1ccccc1)c1cccc(/C=N/O)c1
C 1.86 -1.17 -0.81
H 3.87 -0.35 1.79
C 1.79 0.07 -1.44
H 0.83 -0.64 -3.11
H -3.23 -1.43 1.54
H 2.42 2.12 -1.41
S -0.37 1.13 -2.55
H 3.74 1.86 0.67
C -1.33 0.37 -1.28
H -0.33 1.47 0.28
C -1.44 0.40 2.46
C -2.70 -0.93 0.74
H -2.11 -0.19 5.28
O -0.01 2.43 -2.10
N -2.04 -0.19 3.42
H 1.31 -2.01 -1.22
C 3.21 1.01 0.26
C -2.96 -1.24 -0.58
C 3.29 -0.23 0.89
C -1.75 0.04 1.07
O -1.02 0.91 -3.80
H -0.70 1.17 2.65
N 1.01 0.23 -2.62
C -1.06 0.70 0.05
H 2.67 -2.29 0.82
C -2.27 -0.59 -1.61
C 2.48 1.16 -0.91
C 2.62 -1.32 0.34
H -2.46 -0.81 -2.65
O -1.59 0.31 4.65
H -3.71 -1.98 -0.83

O=S(=O)(Nc1ccccc1)c1cccc(O)n1, C11H10N2O3S:

Rotational constants (GHz): 0.572, 0.387, 0.303

27
O=S(=O)(Nc1ccccc1)c1cccc(O)n1
O -0.06 -2.57 -1.51
S 1.00 -1.62 -1.44
N 2.05 -0.20 0.51
C -1.66 2.36 -0.55
H 3.46 1.42 1.19
C 2.23 0.15 1.77
C 0.70 -1.49 2.58
H -0.19 -2.68 0.98
H 0.44 2.16 -0.96
H -3.78 2.26 -0.23
C -0.66 0.44 -1.60
O 2.28 -1.88 -2.00
C -3.02 0.48 -1.18
H -3.99 0.01 -1.24
C -1.91 -0.17 -1.69
C 1.20 -1.21 0.28
H 1.29 0.39 -2.24
C 0.49 -1.88 1.25
O 3.08 1.15 2.03
C 1.58 -0.46 2.85
H 1.77 -0.12 3.86
N 0.50 -0.22 -2.12
H -1.99 -1.15 -2.14
C -2.91 1.75 -0.62
C -0.53 1.70 -1.03
H -1.56 3.35 -0.12
H 0.17 -1.98 3.38

O=S(=O)(Nc1ccccc1)c1ccccn1, C11H10N2O2S:

Rotational constants (GHz): 0.692, 0.429, 0.336

26
O=S(=O)(Nc1ccccc1)c1ccccn1
H 2.37 -0.45 -0.43
N 0.21 -1.89 -0.97
C 1.21 1.84 -2.65
O -1.05 -3.37 0.52
H 3.00 1.71 -1.46
H 1.48 2.79 -3.10
H -0.65 1.67 -3.71
C -0.83 -0.89 1.32
C 2.07 1.23 -1.74
S -1.11 -2.05 -0.01
C -1.54 0.86 2.75
C 0.62 -0.16 2.90
H -2.28 1.57 3.08
C -1.82 0.00 1.69
C 1.72 0.01 -1.17
N 0.37 -0.99 1.88
C 0.53 -0.61 -1.53
C 0.02 1.21 -3.00
H -1.24 -0.52 -2.72
C -0.31 0.77 3.36
H -2.76 0.02 1.15
H 1.60 -0.24 3.35
H 1.00 -2.34 -0.51
O -2.25 -1.58 -0.73
C -0.32 -0.02 -2.45
H -0.05 1.42 4.19